# Conformers of CO[C@H]1CCN(C)C1, calculated (isolated molecules, atoms numbered as in the SMILES, hydrogens last, from a machine-learned potential, ±0.4 kJ/mol)

| conformer | shape | ΔE (kJ/mol) |
| --- | --- | --- |
| 1 | C1-O2-C3-C4 78° | 0.00 |
| 2 | C1-O2-C3-C4 176° | 0.48 |